Geometry and vibrations (computed, gas phase, Å, at the energy minimum)

COc1ccc(C[C@@H](F)[C@@H]2[C@H](S(N)(=O)=O)CN[C@@H]2C)s1, C12H19FN2O3S2:

Vibrational wavenumbers, cm⁻¹: 19, 29, 37, 68, 76, 91, 108, 127, 151, 181, 193, 207, 216, 221, 244, 258, 261, 277, 292, 317, 349, 373, 400, 409, 433, 459, 479, 492, 522, 541, 563, 572, 593, 645, 652, 686, 728, 753, 761, 772, 780, 837, 854, 859, 866, 897, 907, 958, 997, 1002, 1041, 1044, 1058, 1072, 1082, 1097, 1113, 1128, 1149, 1180, 1182, 1184, 1194, 1214, 1228, 1242, 1255, 1261, 1269, 1282, 1292, 1325, 1335, 1360, 1373, 1381, 1383, 1386, 1403, 1421, 1430, 1466, 1471, 1479, 1501, 1501, 1508, 1516, 1519, 1560, 1578, 1607, 3026, 3029, 3037, 3048, 3071, 3079, 3096, 3098, 3109, 3122, 3136, 3140, 3148, 3166, 3198, 3239, 3507, 3529, 3647
Zero-point energy: 831.4 kJ/mol
Entropy at 298.15 K (vibrations below 60 cm^-1 counted as 60): 613.8 J/(mol K)
Rotational constants (GHz): 0.584, 0.144, 0.128

39
C12H19FN2O3S2
O -0.716 -1.543 -2.381
F 1.660 -0.585 -0.354
C -0.019 -1.926 0.646
H -1.283 -3.946 1.892
O 2.347 4.916 -0.464
H 2.534 6.822 -1.079
C 0.266 4.137 0.604
H -0.295 5.057 0.621
H 1.938 -1.472 -2.256
H 1.536 6.625 0.383
H -1.144 -4.945 -0.165
H -1.426 -1.735 2.310
O -0.213 -3.922 -2.839
H 1.259 0.092 2.047
C -2.490 -1.191 0.529
H 1.914 -2.775 -3.340
C -1.301 -3.872 -0.134
H -1.192 2.768 1.559
H -2.318 -0.124 0.667
N 1.670 -2.432 -2.422
C 1.528 4.009 0.103
H 0.690 -2.216 1.427
H 0.884 -3.716 -0.234
C 0.372 -0.527 0.217
C 1.780 6.210 -0.596
H -0.471 0.390 1.957
S 2.128 2.393 0.221
S 0.081 -2.709 -2.140
C 0.458 0.437 1.388
C 0.014 -3.083 -0.398
H -0.283 -0.143 -0.560
H -2.484 -1.386 -0.543
H -2.043 -3.627 -0.893
C 0.663 1.860 0.977
H 0.880 6.172 -1.211
C -0.218 2.890 1.107
H -3.472 -1.436 0.925
N -1.790 -3.444 1.173
C -1.444 -2.024 1.259

COc1ccc(CCO)c(C)c1, C10H14O2:

Vibrational wavenumbers, cm⁻¹: 62, 72, 96, 132, 144, 194, 227, 232, 263, 305, 356, 366, 395, 421, 458, 504, 545, 573, 609, 717, 741, 746, 822, 876, 886, 938, 952, 963, 1016, 1050, 1060, 1088, 1093, 1144, 1183, 1191, 1202, 1215, 1231, 1234, 1286, 1321, 1347, 1366, 1387, 1418, 1426, 1457, 1481, 1487, 1495, 1503, 1506, 1516, 1518, 1544, 1625, 1667, 3014, 3021, 3039, 3048, 3089, 3097, 3102, 3105, 3130, 3157, 3173, 3188, 3221, 3806
Zero-point energy: 585.2 kJ/mol
Entropy at 298.15 K (vibrations below 60 cm^-1 counted as 60): 454.0 J/(mol K)
Rotational constants (GHz): 1.714, 0.547, 0.453

26
C10H14O2
H 3.023 0.221 1.083
C 0.898 0.142 0.765
O 0.156 2.172 -2.552
C -0.079 -0.341 1.622
C -0.413 -0.642 -1.092
H 1.693 -0.024 -2.532
H 1.499 2.630 -1.044
H -3.835 -2.324 2.503
C -1.227 -0.972 1.137
H -3.874 -1.384 0.995
H -0.541 -0.773 -2.159
H 0.033 -0.242 2.693
C 0.732 -0.007 -0.627
H -2.270 -1.616 -0.640
H 2.268 1.801 0.956
H 2.062 0.846 2.422
H 2.150 2.386 -2.667
H -0.497 1.804 -1.951
H 2.742 0.488 -1.214
O -2.106 -1.399 2.081
C 1.726 0.554 -1.607
C -3.272 -2.049 1.617
C -1.400 -1.127 -0.232
H -3.024 -2.948 1.050
C 1.426 2.013 -1.946
C 2.128 0.790 1.338

COc1ccc(CO)c(C(C)C)n1, C10H15NO2:

Vibrational wavenumbers, cm⁻¹: 33, 66, 92, 121, 134, 151, 192, 224, 230, 249, 255, 281, 302, 328, 374, 391, 461, 487, 547, 583, 604, 691, 706, 780, 822, 846, 894, 933, 953, 977, 979, 989, 1047, 1068, 1098, 1128, 1137, 1174, 1185, 1196, 1211, 1225, 1266, 1289, 1337, 1344, 1360, 1394, 1399, 1408, 1422, 1445, 1467, 1492, 1494, 1498, 1506, 1510, 1519, 1523, 1525, 1626, 1645, 3023, 3034, 3036, 3053, 3086, 3100, 3110, 3114, 3119, 3126, 3130, 3166, 3172, 3221, 3832
Zero-point energy: 627.7 kJ/mol
Entropy at 298.15 K (vibrations below 60 cm^-1 counted as 60): 481.9 J/(mol K)
Rotational constants (GHz): 1.082, 0.631, 0.451

28
C10H15NO2
H -2.268 0.639 -0.109
H -1.180 0.964 -3.093
C -1.734 -0.031 1.859
C -1.949 -1.467 -0.193
H 3.489 -2.569 1.888
C 2.043 -0.262 0.161
H 2.060 -1.648 2.435
H -1.063 -0.751 2.325
H 1.916 -2.755 1.063
C -1.586 -0.082 0.340
H 3.501 0.896 -0.922
H -1.269 -2.214 0.215
C 1.465 1.540 -1.258
H -2.757 -0.274 2.145
H -0.474 3.013 -2.083
H -1.495 0.958 2.249
O -1.764 1.439 -2.498
H 1.728 2.342 -1.936
C 0.118 1.316 -0.947
C 2.581 -2.063 1.575
C 2.453 0.755 -0.708
O 3.012 -1.029 0.695
H -2.966 -1.728 0.096
H -1.885 -1.496 -1.281
N 0.784 -0.498 0.472
C -0.948 2.164 -1.583
H -1.635 2.564 -0.840
C -0.177 0.275 -0.068

COc1ccc(CO)cc1Cl, C8H9ClO2:

Vibrational wavenumbers, cm⁻¹: 25, 74, 121, 157, 193, 220, 242, 277, 308, 353, 391, 416, 455, 508, 570, 628, 704, 737, 766, 829, 898, 913, 960, 982, 1059, 1064, 1104, 1170, 1182, 1199, 1215, 1239, 1296, 1309, 1330, 1360, 1422, 1444, 1480, 1508, 1516, 1518, 1547, 1619, 1654, 3026, 3027, 3097, 3102, 3164, 3187, 3189, 3222, 3833
Zero-point energy: 411.6 kJ/mol
Entropy at 298.15 K (vibrations below 60 cm^-1 counted as 60): 430.5 J/(mol K)
Rotational constants (GHz): 1.488, 0.616, 0.452

20
C8H9ClO2
C -1.041 -0.745 -0.432
C -0.613 0.530 -0.806
O -2.185 -1.325 -0.854
H 1.545 -1.574 1.599
H 1.790 1.665 2.659
C 0.951 -0.970 0.926
H 3.231 0.092 1.595
C -3.003 -0.572 -1.731
C 1.379 0.302 0.553
O 2.417 1.964 1.997
Cl -0.742 -3.068 0.917
H -3.863 -1.197 -1.941
H -1.207 1.124 -1.483
H -2.479 -0.347 -2.662
C 2.651 0.879 1.106
H -3.331 0.357 -1.263
H 3.260 1.296 0.306
H 0.896 2.033 -0.611
C 0.582 1.041 -0.316
C -0.239 -1.488 0.441

COc1ccc(CO)cc1OC, C9H12O3:

Vibrational wavenumbers, cm⁻¹: 38, 78, 98, 126, 173, 195, 213, 248, 275, 299, 310, 376, 380, 423, 466, 500, 557, 605, 647, 727, 750, 782, 820, 875, 928, 952, 1003, 1056, 1072, 1090, 1160, 1182, 1183, 1193, 1205, 1216, 1227, 1278, 1298, 1312, 1352, 1394, 1424, 1455, 1479, 1490, 1506, 1506, 1516, 1517, 1517, 1562, 1642, 1660, 3020, 3022, 3026, 3088, 3090, 3091, 3159, 3160, 3180, 3212, 3221, 3833
Zero-point energy: 523.0 kJ/mol
Entropy at 298.15 K (vibrations below 60 cm^-1 counted as 60): 451.2 J/(mol K)
Rotational constants (GHz): 1.351, 0.658, 0.457

24
C9H12O3
C -1.216 -0.319 0.384
H -3.512 -1.597 -0.119
C 0.583 -1.739 -0.372
H 2.562 -0.127 -2.648
H -0.642 3.949 0.948
C 1.443 -0.660 -0.427
C 2.872 -0.817 -0.862
H 3.067 -1.866 -1.102
H 1.643 1.453 -0.139
O 3.210 0.026 -1.957
C -0.040 3.107 0.627
C -0.343 0.793 0.324
H 0.814 2.991 1.297
H -1.401 -2.429 0.072
H 0.319 3.280 -0.389
O -0.891 1.979 0.683
C -0.746 -1.572 0.035
H -3.013 -1.894 1.565
C 0.967 0.613 -0.077
O -2.479 -0.045 0.791
C -3.370 -1.140 0.861
H 0.936 -2.725 -0.643
H 3.552 -0.525 -0.062
H -4.312 -0.734 1.212

COc1ccc(CO[C@@]23CCN[C@@H]2CC3)cc1NN, C14H21N3O2:

Vibrational wavenumbers, cm⁻¹: 24, 28, 38, 79, 85, 113, 137, 151, 178, 188, 223, 256, 259, 266, 327, 354, 364, 370, 383, 413, 428, 463, 474, 521, 551, 581, 600, 626, 655, 662, 678, 735, 738, 767, 801, 812, 819, 831, 858, 877, 894, 924, 934, 939, 950, 966, 987, 998, 1006, 1028, 1044, 1076, 1100, 1118, 1135, 1142, 1160, 1173, 1184, 1190, 1208, 1217, 1223, 1230, 1244, 1252, 1261, 1266, 1276, 1290, 1306, 1324, 1332, 1336, 1352, 1381, 1385, 1408, 1457, 1463, 1471, 1480, 1484, 1494, 1503, 1505, 1506, 1519, 1519, 1559, 1648, 1661, 1692, 3023, 3025, 3042, 3055, 3069, 3082, 3091, 3094, 3100, 3116, 3118, 3129, 3144, 3160, 3177, 3184, 3216, 3442, 3508, 3556, 3614
Zero-point energy: 908.3 kJ/mol
Entropy at 298.15 K (vibrations below 60 cm^-1 counted as 60): 562.0 J/(mol K)
Rotational constants (GHz): 0.715, 0.200, 0.186

40
C14H21N3O2
H -3.482 -3.417 -1.902
C 0.580 0.350 2.582
H 0.310 -1.864 -0.297
H 0.628 -0.262 3.470
H 3.891 0.740 4.530
C 0.420 1.933 0.304
H -2.965 -1.978 -3.613
O -1.615 0.498 -1.525
N -2.153 -2.445 -3.226
C 2.916 0.512 4.113
H 2.523 3.560 -1.042
H 0.809 -0.406 -1.168
C -1.299 -0.880 -1.531
H -1.776 -3.731 -1.620
C 1.572 1.969 1.072
H -1.395 -0.324 2.059
C -0.656 1.103 0.647
H -2.227 2.063 -0.449
H 3.282 2.930 1.531
H 2.854 -0.555 3.893
C 1.641 1.161 2.230
C -2.496 -2.958 -1.893
O 2.805 1.279 2.930
N 2.531 3.866 -0.079
C -1.867 1.056 -0.243
C -1.123 -1.449 -2.969
H 2.139 0.781 4.829
H 1.079 -1.763 -3.193
C 0.162 -1.279 -1.204
H -1.077 -0.698 -3.753
H 0.354 2.530 -0.596
C -2.394 -1.766 -0.926
H 0.215 -3.118 -2.462
C 0.245 -2.035 -2.552
H -2.189 -2.069 0.101
H 1.638 4.312 0.108
C -0.571 0.321 1.783
H -2.667 0.507 0.263
N 2.687 2.733 0.745
H -3.331 -1.206 -0.946